Calculated deprotonation enthalpies (gas phase, 298.15 K, machine-learned potential, ±0.02 eV):

**CCCOC(=O)C(C)O**

{"ion_formed": "CCCOC(=O)C(C)[O-]", "atom": "O", "deprotonation_enthalpy_ev": 15.962}
{"ion_formed": "CCCOC(=O)[C-](C)O", "atom": "C", "deprotonation_enthalpy_ev": 16.090}

**O=Cc1cccc(NC(=O)CCl)c1**

{"ion_formed": "O=Cc1cccc([N-]C(=O)CCl)c1", "atom": "N", "deprotonation_enthalpy_ev": 14.613}
{"ion_formed": "O=Cc1cccc(NC(=O)[CH-]Cl)c1", "atom": "C", "deprotonation_enthalpy_ev": 15.294}

**CC(=O)Nc1nc(C(=O)O)cc([N+](=O)[O-])n1**

{"ion_formed": "CC(=O)Nc1nc(C(=O)[O-])cc([N+](=O)[O-])n1", "atom": "O", "deprotonation_enthalpy_ev": 13.943}
{"ion_formed": "CC(=O)[N-]c1nc(C(=O)O)cc([N+](=O)[O-])n1", "atom": "N", "deprotonation_enthalpy_ev": 14.097}
{"ion_formed": "[CH2-]C(=O)Nc1nc(C(=O)O)cc([N+](=O)[O-])n1", "atom": "C", "deprotonation_enthalpy_ev": 15.019}

**O=C(O)CC=C=CCOc1ccccc1**

{"ion_formed": "O=C([O-])CC=C=CCOc1ccccc1", "atom": "O", "deprotonation_enthalpy_ev": 14.597}
{"ion_formed": "O=C(O)[CH-]C=C=CCOc1ccccc1", "atom": "C", "deprotonation_enthalpy_ev": 15.101}

**OCc1ccc(O)c(C2CC2)c1**

{"ion_formed": "[O-]c1ccc(CO)cc1C1CC1", "atom": "O", "deprotonation_enthalpy_ev": 14.910}
{"ion_formed": "[O-]Cc1ccc(O)c(C2CC2)c1", "atom": "O", "deprotonation_enthalpy_ev": 16.032}